# Calculated conformers of CC(C)COC(=O)CO (isolated molecules, atoms numbered as in the SMILES, hydrogens last, machine-learned potential, ±0.1 kcal/mol)

| conformer | shape | relative energy (kcal/mol) |
| --- | --- | --- |
| 1 | C1-C2-C4-O5 -178°; C2-C4-O5-C6 85°; C4-O5-C6-O7 1°; O5-C6-C8-O9 -180°; C6-C8-O9-H21 1°; hydrogen bond O9-H···O7 2.07 Å | 0.00 |
| 2 | C1-C2-C4-O5 -62°; C2-C4-O5-C6 177°; C4-O5-C6-O7 0°; O5-C6-C8-O9 180°; C6-C8-O9-H21 0°; hydrogen bond O9-H···O7 2.07 Å | 0.01 |
| 3 | C1-C2-C4-O5 -175°; C2-C4-O5-C6 -105°; C4-O5-C6-O7 -1°; O5-C6-C8-O9 179°; C6-C8-O9-H21 1°; hydrogen bond O9-H···O7 2.07 Å | 0.39 |
| 4 | C1-C2-C4-O5 -61°; C2-C4-O5-C6 -106°; C4-O5-C6-O7 -1°; O5-C6-C8-O9 179°; C6-C8-O9-H21 1°; hydrogen bond O9-H···O7 2.07 Å | 0.63 |
| 5 | C1-C2-C4-O5 -58°; C2-C4-O5-C6 -85°; C4-O5-C6-O7 -2°; O5-C6-C8-O9 -25°; C6-C8-O9-H21 40° | 2.42 |